## Conformers, computed (gas phase, atoms numbered as in the SMILES, hydrogens last, ±0.4 kJ/mol)

### C(=N/C1CCNCC1)/[C@@H]1CCC[C@@H]2NCCCC[C@@H]12

conformer	shape	energy above the lowest (kJ/mol)
1	C1-N2-C3-C4 119°; N2-C1-C9-C10 -126°; N2 on C3 equatorial; C1 on C9 equatorial; N14 on C13 equatorial; C18 on C19 equatorial	0.0
2	C1-N2-C3-C4 -22°; N2-C1-C9-C10 -111°; N2 on C3 equatorial; C1 on C9 equatorial; N14 on C13 equatorial; C18 on C19 equatorial	11.2
3	C1-N2-C3-C4 148°; N2-C1-C9-C10 -107°	13.4
4	C1-N2-C3-C4 111°; N2-C1-C9-C10 69°; N2 on C3 equatorial; C1 on C9 equatorial; N14 on C13 equatorial; C18 on C19 equatorial	13.8

### C(=N/C1CCNCC1)/[C@@H]1CCC[C@@H]2NCCCC[C@H]12

conformer	shape	energy above the lowest (kJ/mol)
1	C1-N2-C3-C4 124°; N2-C1-C9-C10 -73°	0.0
2	C1-N2-C3-C4 138°; N2-C1-C9-C10 -78°	0.3
3	C1-N2-C3-C4 109°; N2-C1-C9-C10 -132°	3.6
4	C1-N2-C3-C4 121°; N2-C1-C9-C10 -159°	11.8
5	C1-N2-C3-C4 114°; N2-C1-C9-C10 -76°	21.6

### C(=N\C1CCNCC1)/[C@@H]1CCC[C@@H]2NCCCC[C@@H]12

conformer	shape	energy above the lowest (kJ/mol)
1	C1-N2-C3-C4 -120°; N2-C1-C9-C10 -110°; N2 on C3 equatorial; C1 on C9 equatorial; N14 on C13 equatorial; C18 on C19 equatorial	0.0
2	C1-N2-C3-C4 -122°; N2-C1-C9-C10 -111°; N2 on C3 axial; C1 on C9 equatorial; N14 on C13 equatorial; C18 on C19 equatorial	3.0
3	C1-N2-C3-C4 -117°; N2-C1-C9-C10 -106°; N2 on C3 axial; C1 on C9 equatorial; N14 on C13 equatorial; C18 on C19 equatorial	3.3
4	C1-N2-C3-C4 -114°; N2-C1-C9-C10 104°; N2 on C3 axial; C1 on C9 equatorial; N14 on C13 equatorial; C18 on C19 equatorial	7.0
5	C1-N2-C3-C4 127°; N2-C1-C9-C10 -103°; N2 on C3 equatorial; C1 on C9 equatorial; N14 on C13 equatorial; C18 on C19 equatorial	9.0